## Electron affinities of radicals, computed (gas phase, 298.15 K, ±2 kJ/mol)

radical,anion,electron affinity (kJ/mol)
CP(C)CC(=S)OCB([O])O,CP(C)CC(=S)OCB([O-])O,353.1